**Electron affinities of radicals, calculated (isolated molecules, 298.15 K, machine-learned potential, ±2 kJ/mol)**

radical: anion; electron affinity (kJ/mol)
- COC(=O)C1CC[C](C(N)=O)CC1: COC(=O)C1CC[C-](C(N)=O)CC1; 144.9
- COC(=O)[C]1CCC(C(N)=O)CC1: COC(=O)[C-]1CCC(C(N)=O)CC1; 160.9
- COC(=O)C1CCC(C([NH])=O)CC1: COC(=O)C1CCC(C([NH-])=O)CC1; 290.4